**Bonds broken and formed, calculated (gas phase, 298.15 K, bond dissociation enthalpies in kcal/mol, ±0.5 kcal/mol)**

CCc1scnc1O + chlorine, ClCl -> CCc1sc(Cl)nc1O + hydrogen chloride, Cl
Broken: C-H in CCc1scnc1O 112.2, Cl-Cl in chlorine, ClCl 57.8
Formed: C-Cl in CCc1sc(Cl)nc1O 93.6, H-Cl in hydrogen chloride, Cl 103.0
ΔH = 170.0 - 196.6 = -26.6 kcal/mol